Isomers (computed, isolated molecules, 298.15 K)

C10H11FO2 (±1 kJ/mol)

| isomer | enthalpy above the lowest of these (kJ/mol) |
| --- | --- |
| COc1ccc(CO/C=C/F)cc1 | 1.4 |
| COc1ccc(CO/C=C\F)cc1 | 0.0 |

C10H19NO2 (±1 kJ/mol)

| isomer | enthalpy above the lowest of these (kJ/mol) |
| --- | --- |
| CNCO[C@H]1C[C@@H]2C[C@]2(C(C)C)O1 | 2.1 |
| CNCO[C@H]1C[C@H]2C[C@@]2(C(C)C)O1 | 0.0 |

C7H10O2S (±1.9 kJ/mol)

| isomer | enthalpy above the lowest of these (kJ/mol) |
| --- | --- |
| C#CC/C=C\OC[S@](C)=O | 258.2 |
| C#CCCO/C=C/[S@](C)=O | 242.2 |
| CC#C/C=C\OC[S@](C)=O | 227.3 |
| CC#C[C@H](O)/C=C/[S@](C)=O | 210.1 |
| CC#C/C=C\[C@H](O)[S@@](C)=O | 171.1 |
| CC#CC/C=C/S(C)(=O)=O | 141.7 |
| CS[C@H](C=O)/C=C/[C@@H]1CO1 | 119.0 |
| C=C[C@H](C=O)O/C=C/SC | 109.5 |
| C=C[C@H](O/C=C/C=O)SC | 80.3 |
| C=CO[C@H](/C=C\S)C(C)=O | 55.4 |
| C=C[C@H](S)O/C=C/C(C)=O | 51.4 |
| CS/C=C\[C@H](C=O)C(C)=O | 0.0 |

C11H10O2 (±1 kJ/mol)

| isomer | enthalpy above the lowest of these (kJ/mol) |
| --- | --- |
| C1=C([C@H]2CO2)[C@@H]1Oc1ccccc1 | 8.0 |
| C1=C([C@H]2CO2)[C@H]1Oc1ccccc1 | 0.0 |

C11H18N4O4S2 (±1.3 kJ/mol)

| isomer | enthalpy above the lowest of these (kJ/mol) |
| --- | --- |
| NS(=O)(=O)[C@H](COC(=O)N[C@@H]1CCCCN1)c1ccsn1 | 3.1 |
| NS(=O)(=O)[C@H](COC(=O)N[C@H]1CCCCN1)c1ccsn1 | 0.0 |

C6H10F3N (±0.8 kJ/mol)

| isomer | enthalpy above the lowest of these (kJ/mol) |
| --- | --- |
| NCC/C=C\CC(F)(F)F | 2.7 |
| NCC/C=C/CC(F)(F)F | 0.0 |